# Geometry and vibrations (calculated, gas phase, Å, at the energy minimum)

## COC(O)(O)Cc1ccc(C(F)(F)F)cc1, C10H11F3O3

Vibrational wavenumbers, cm⁻¹: 1, 37, 46, 65, 93, 121, 148, 165, 188, 232, 253, 273, 330, 342, 377, 397, 407, 423, 426, 508, 535, 539, 585, 603, 643, 648, 680, 754, 780, 805, 847, 859, 873, 908, 978, 993, 1035, 1039, 1079, 1091, 1102, 1129, 1164, 1176, 1188, 1205, 1207, 1223, 1234, 1248, 1307, 1338, 1351, 1361, 1369, 1427, 1449, 1478, 1484, 1502, 1528, 1560, 1629, 1670, 3043, 3079, 3116, 3136, 3156, 3182, 3193, 3208, 3218, 3808, 3837
Zero-point energy: 127.8 kcal/mol
Entropy at 298.15 K (vibrations below 60 cm^-1 counted as 60): 525.2 J/(mol K)
Rotational constants (GHz): 1.335, 0.225, 0.216

27
C10H11F3O3
C -0.5087 -2.3005 -2.7462
O 0.1434 -1.2692 -2.0180
C 1.1003 -1.7103 -1.1080
O 2.0608 -2.5134 -1.7101
O 0.5215 -2.4994 -0.1012
C 1.7772 -0.4605 -0.5529
C 0.8295 0.4197 0.2103
C 0.6981 0.2817 1.5905
C -0.2047 1.0639 2.3066
C -0.9798 1.9970 1.6355
C -1.9507 2.8699 2.3710
F -1.6188 4.1655 2.2769
F -3.1904 2.7576 1.8730
F -2.0190 2.5740 3.6717
C -0.8581 2.1513 0.2556
C 0.0379 1.3646 -0.4490
H -1.2649 -1.8087 -3.3490
H -0.9864 -3.0152 -2.0766
H 0.1951 -2.8193 -3.3954
H 1.8994 -3.4151 -1.4207
H -0.1530 -1.9674 0.3325
H 2.2116 0.0718 -1.3971
H 2.5846 -0.8023 0.0913
H 1.3124 -0.4391 2.1139
H -0.2976 0.9501 3.3761
H -1.4645 2.8828 -0.2598
H 0.1246 1.4707 -1.5208

## CC(C)(C)c1cccc(OCC#N)c1, C12H15NO

Vibrational wavenumbers, cm⁻¹: 32, 55, 60, 122, 156, 184, 231, 260, 264, 278, 321, 324, 337, 345, 366, 390, 414, 462, 472, 534, 548, 628, 635, 696, 714, 800, 822, 871, 905, 907, 923, 946, 957, 963, 991, 1015, 1045, 1052, 1054, 1099, 1108, 1148, 1191, 1245, 1246, 1253, 1301, 1310, 1334, 1361, 1400, 1402, 1404, 1431, 1468, 1488, 1489, 1492, 1496, 1510, 1513, 1525, 1535, 1640, 1653, 2294, 3028, 3030, 3034, 3048, 3104, 3106, 3110, 3112, 3113, 3117, 3133, 3189, 3209, 3212, 3222
Zero-point energy: 153.2 kcal/mol
Entropy at 298.15 K (vibrations below 60 cm^-1 counted as 60): 484.6 J/(mol K)
Rotational constants (GHz): 0.958, 0.517, 0.382

29
C12H15NO
C 0.4153 -1.7583 1.5860
C -0.1522 -1.6503 0.1662
C -1.6825 -1.5860 0.2342
C 0.2426 -2.9081 -0.6030
C 0.3762 -0.3837 -0.4987
C 1.1136 -0.3983 -1.6763
C 1.5543 0.7945 -2.2534
C 1.2696 2.0131 -1.6687
C 0.5356 2.0328 -0.4842
O 0.2998 3.2866 0.0307
C -0.3397 3.3662 1.2756
C -1.7721 3.0187 1.2130
N -2.8939 2.7419 1.1830
C 0.0924 0.8559 0.0965
H 0.1273 -0.9058 2.2004
H 0.0391 -2.6608 2.0698
H 1.5042 -1.8079 1.5640
H -2.0717 -2.4915 0.7021
H -2.0281 -0.7315 0.8150
H -2.1091 -1.5053 -0.7656
H 1.3256 -3.0203 -0.6608
H -0.1574 -3.7830 -0.0908
H -0.1599 -2.9014 -1.6160
H 1.3510 -1.3317 -2.1623
H 2.1254 0.7651 -3.1707
H 1.5991 2.9464 -2.1005
H 0.1426 2.7267 2.0180
H -0.2509 4.4009 1.5952
H -0.4963 0.8752 1.0012

## CC(C)(C)[C@@H]1CCO[C@@H](C(C)(C)C)C1, C13H26O

Vibrational wavenumbers, cm⁻¹: 45, 58, 105, 122, 165, 189, 212, 219, 238, 243, 261, 264, 269, 285, 303, 310, 336, 343, 358, 384, 388, 439, 458, 485, 499, 530, 573, 615, 751, 800, 846, 882, 894, 947, 947, 950, 952, 954, 960, 963, 979, 983, 1018, 1029, 1042, 1046, 1055, 1104, 1130, 1139, 1151, 1201, 1231, 1244, 1255, 1266, 1275, 1287, 1294, 1306, 1324, 1336, 1374, 1386, 1390, 1397, 1400, 1401, 1403, 1406, 1411, 1428, 1430, 1480, 1487, 1490, 1491, 1493, 1495, 1496, 1505, 1510, 1513, 1513, 1516, 1520, 1525, 1529, 2947, 2996, 3007, 3024, 3024, 3026, 3027, 3031, 3035, 3041, 3045, 3081, 3094, 3095, 3095, 3098, 3099, 3101, 3103, 3105, 3109, 3110, 3111, 3113, 3124, 3128
Zero-point energy: 233.0 kcal/mol
Entropy at 298.15 K (vibrations below 60 cm^-1 counted as 60): 518.0 J/(mol K)
Rotational constants (GHz): 1.197, 0.406, 0.358

40
C13H26O
C -2.9159 2.2937 0.4444
C -2.3745 0.8953 0.1433
C -2.8307 -0.0374 1.2665
C -2.9697 0.4124 -1.1792
C -0.8303 0.9404 0.1039
C -0.2486 1.7167 -1.0751
C 1.2488 1.9341 -0.8405
O 1.8221 0.9095 -0.0416
C 1.2856 -0.3636 -0.3720
C 2.2219 -1.4398 0.1905
C 3.5691 -1.3308 -0.5223
C 2.4369 -1.2574 1.6915
C 1.6210 -2.8164 -0.0876
C -0.1685 -0.4468 0.1136
H -2.5264 2.6631 1.3945
H -2.6509 3.0094 -0.3334
H -4.0045 2.2708 0.5130
H -3.9151 0.0093 1.3759
H -2.3829 0.2526 2.2190
H -2.5610 -1.0740 1.0659
H -2.5883 -0.5691 -1.4627
H -2.7558 1.1076 -1.9910
H -4.0539 0.3312 -1.0892
H -0.5148 1.4548 1.0184
H -0.7293 2.6853 -1.2094
H -0.4099 1.1503 -1.9946
H 1.7828 1.9962 -1.7954
H 1.4187 2.8595 -0.2913
H 1.3005 -0.4707 -1.4674
H 3.4501 -1.4782 -1.5974
H 4.2564 -2.0925 -0.1519
H 4.0149 -0.3516 -0.3573
H 1.5087 -1.3627 2.2532
H 2.8565 -0.2759 1.9038
H 3.1303 -2.0168 2.0557
H 2.3160 -3.5955 0.2271
H 1.4276 -2.9515 -1.1538
H 0.6853 -2.9661 0.4507
H -0.2058 -0.8632 1.1197
H -0.7163 -1.1320 -0.5374

## CC(C)(C)[C@@H]1CCO[C@H](C(C)(C)C)C1, C13H26O

Vibrational wavenumbers, cm⁻¹: 26, 47, 90, 126, 129, 208, 220, 239, 247, 255, 257, 270, 272, 291, 302, 323, 338, 351, 356, 382, 398, 440, 460, 480, 491, 508, 564, 588, 762, 799, 833, 876, 901, 944, 947, 950, 954, 955, 957, 962, 976, 982, 1025, 1037, 1043, 1048, 1067, 1104, 1127, 1140, 1166, 1199, 1220, 1246, 1257, 1268, 1278, 1294, 1300, 1304, 1322, 1343, 1372, 1378, 1392, 1398, 1400, 1400, 1401, 1407, 1418, 1428, 1430, 1476, 1485, 1488, 1489, 1492, 1494, 1497, 1497, 1508, 1510, 1514, 1514, 1516, 1527, 1530, 2926, 2969, 2974, 3024, 3025, 3026, 3028, 3033, 3035, 3040, 3051, 3091, 3094, 3095, 3098, 3099, 3100, 3101, 3103, 3108, 3111, 3114, 3117, 3121, 3126, 3133
Zero-point energy: 232.9 kcal/mol
Entropy at 298.15 K (vibrations below 60 cm^-1 counted as 60): 518.4 J/(mol K)
Rotational constants (GHz): 1.187, 0.404, 0.352

40
C13H26O
C 3.0682 -0.6456 -0.3385
C 2.3731 0.6943 -0.5891
C 3.0274 1.3404 -1.8120
C 2.5980 1.5996 0.6224
C 0.8696 0.4538 -0.8733
C 0.0900 1.7190 -1.2300
C -1.3672 1.3851 -1.4926
O -1.9677 0.7439 -0.3854
C -1.3335 -0.4919 -0.0869
C -2.1658 -1.1907 0.9992
C -2.2145 -0.3607 2.2805
C -3.5871 -1.3804 0.4689
C -1.5687 -2.5654 1.2962
C 0.1325 -0.2614 0.2625
H 4.1460 -0.4992 -0.2568
H 2.8842 -1.3395 -1.1612
H 2.7298 -1.1142 0.5845
H 4.1073 1.4002 -1.6715
H 2.6613 2.3522 -1.9815
H 2.8372 0.7530 -2.7126
H 3.6679 1.7403 0.7833
H 2.1548 2.5845 0.4774
H 2.1823 1.1679 1.5326
H 0.8317 -0.2070 -1.7509
H 0.1375 2.4355 -0.4069
H 0.5021 2.2017 -2.1172
H -1.4475 0.7386 -2.3775
H -1.9503 2.2861 -1.6746
H -1.3757 -1.1253 -0.9892
H -2.8747 -0.8391 3.0053
H -2.5933 0.6396 2.0776
H -1.2303 -0.2713 2.7402
H -3.5793 -1.9602 -0.4563
H -4.1909 -1.9197 1.1999
H -4.0589 -0.4218 0.2657
H -2.2251 -3.1132 1.9731
H -1.4646 -3.1547 0.3829
H -0.5908 -2.4938 1.7710
H 0.6016 -1.2221 0.4696
H 0.1831 0.3413 1.1714

## Clc1nnncc1COc1cnc2onnc2n1, C8H4ClN7O2

Vibrational wavenumbers, cm⁻¹: 21, 32, 55, 98, 146, 164, 178, 181, 238, 246, 354, 396, 407, 411, 453, 463, 515, 536, 544, 594, 630, 644, 669, 697, 745, 778, 785, 810, 866, 882, 935, 948, 969, 979, 1033, 1035, 1069, 1101, 1150, 1222, 1230, 1265, 1268, 1323, 1357, 1369, 1382, 1388, 1423, 1447, 1493, 1523, 1555, 1603, 1606, 1641, 3051, 3094, 3201, 3226
Zero-point energy: 85.0 kcal/mol
Entropy at 298.15 K (vibrations below 60 cm^-1 counted as 60): 495.2 J/(mol K)
Rotational constants (GHz): 1.024, 0.165, 0.142

22
C8H4ClN7O2
Cl -1.4945 2.6684 -2.7632
C -0.7802 1.1964 -3.2884
N -0.7619 0.9853 -4.5926
N -0.2237 -0.1353 -5.0627
N 0.2908 -1.0349 -4.2553
C 0.2771 -0.8294 -2.9323
C -0.2625 0.3048 -2.3583
C -0.3064 0.5770 -0.8909
O 0.3106 -0.5216 -0.2280
C 0.3196 -0.4564 1.1151
C 0.9306 -1.5628 1.7784
N 1.0166 -1.6520 3.0920
C 0.4747 -0.6031 3.7107
O 0.4117 -0.4125 5.0226
N -0.2718 0.8803 5.1637
N -0.5497 1.3400 4.0366
C -0.1122 0.4632 3.0650
N -0.2093 0.5713 1.7361
H 0.7167 -1.6104 -2.3312
H 0.2166 1.5047 -0.6528
H -1.3365 0.6941 -0.5506
H 1.3438 -2.3672 1.1860

## O=C(O)[C@@H]1CCC[C@@H]2NCCC[C@@H]2S1, C10H17NO2S

Vibrational wavenumbers, cm⁻¹: 31, 65, 100, 126, 145, 183, 230, 241, 258, 288, 319, 375, 378, 438, 457, 485, 503, 558, 569, 591, 651, 676, 733, 761, 781, 805, 860, 870, 891, 904, 926, 946, 978, 1001, 1034, 1048, 1074, 1086, 1108, 1121, 1133, 1152, 1161, 1179, 1213, 1234, 1246, 1262, 1265, 1294, 1305, 1324, 1333, 1352, 1357, 1371, 1378, 1385, 1390, 1394, 1409, 1420, 1481, 1484, 1488, 1492, 1499, 1500, 1508, 1813, 2985, 3015, 3020, 3023, 3026, 3028, 3035, 3055, 3066, 3075, 3078, 3090, 3091, 3092, 3095, 3489, 3766
Zero-point energy: 169.3 kcal/mol
Entropy at 298.15 K (vibrations below 60 cm^-1 counted as 60): 471.9 J/(mol K)
Rotational constants (GHz): 1.115, 0.417, 0.345

31
C10H17NO2S
O -0.2485 -4.1426 -0.7417
C -1.0210 -3.3489 -0.2745
O -2.0127 -3.6997 0.5665
C -1.0072 -1.8600 -0.5393
C -0.5237 -1.5744 -1.9532
C -0.4200 -0.0997 -2.3449
C 0.7524 0.6462 -1.7009
C 0.4817 1.3529 -0.3747
N 1.7739 1.6411 0.2351
C 1.6766 2.2933 1.5357
C 0.7984 1.5363 2.5250
C -0.5769 1.3117 1.9112
C -0.4806 0.6041 0.5596
S 0.0127 -1.1346 0.7901
H -1.9246 -4.6512 0.7061
H -2.0204 -1.4870 -0.3840
H 0.4468 -2.0543 -2.0844
H -1.2155 -2.0764 -2.6358
H -0.2822 -0.0752 -3.4264
H -1.3654 0.4169 -2.1551
H 1.5650 -0.0675 -1.5412
H 1.1400 1.3974 -2.3890
H 0.0045 2.3208 -0.5773
H 2.2781 0.7659 0.3343
H 1.2605 3.2923 1.3751
H 2.6852 2.4251 1.9262
H 1.2625 0.5749 2.7643
H 0.7093 2.0925 3.4597
H -1.2241 0.7437 2.5786
H -1.0492 2.2850 1.7427
H -1.4757 0.5714 0.1125